Acidities, calculated (isolated molecules, 298.15 K, from a machine-learned potential, ±0.5 kcal/mol)

**NCNc1cccc(CO)c1**

| ion formed | atom | deprotonation enthalpy (kcal/mol) |
| --- | --- | --- |
| NC[N-]c1cccc(CO)c1 | N | 357.3 |
| NCNc1cccc(C[O-])c1 | O | 367.7 |
| [NH-]CNc1cccc(CO)c1 | N | 380.2 |

**c1ccc2c(c1)CCC(CCONc1ncn[nH]1)C2**

| ion formed | atom | deprotonation enthalpy (kcal/mol) |
| --- | --- | --- |
| c1ccc2c(c1)CCC(CCONc1ncn[n-]1)C2 | N | 338.9 |
| c1ccc2c(c1)CCC(CCO[N-]c1ncn[nH]1)C2 | N | 344.2 |

**C#Cc1cnc(N)cn1**

| ion formed | atom | deprotonation enthalpy (kcal/mol) |
| --- | --- | --- |
| C#Cc1cnc([NH-])cn1 | N | 347.3 |
| [C-]#Cc1cnc(N)cn1 | C | 368.8 |

**O=CC(=O)CC(=O)O**

| ion formed | atom | deprotonation enthalpy (kcal/mol) |
| --- | --- | --- |
| O=CC(=O)[CH-]C(=O)O | C | 319.2 |
| O=CC(=O)CC(=O)[O-] | O | 328.1 |

**NC(=O)n1cnnn1**

| ion formed | atom | deprotonation enthalpy (kcal/mol) |
| --- | --- | --- |
| [NH-]C(=O)n1cnnn1 | N | 336.4 |

**C=CCCc1cccc(C(C)=O)c1**

| ion formed | atom | deprotonation enthalpy (kcal/mol) |
| --- | --- | --- |
| C=CCCc1cccc(C([CH2-])=O)c1 | C | 362.1 |

**O=C(Cc1ccc(F)cc1)NO**

| ion formed | atom | deprotonation enthalpy (kcal/mol) |
| --- | --- | --- |
| O=C(Cc1ccc(F)cc1)[N-]O | N | 337.7 |
| O=C([CH-]c1ccc(F)cc1)NO | C | 345.9 |
| O=C(Cc1ccc(F)cc1)N[O-] | O | 346.9 |

**C=Cc1cc(Cc2ccccc2)[nH]n1**

| ion formed | atom | deprotonation enthalpy (kcal/mol) |
| --- | --- | --- |
| C=Cc1cc(Cc2ccccc2)[n-]n1 | N | 346.4 |